Relaxed molecules, calculated positions (Å). Atoms in no particular order

atom x y z
C1 1.06 -1.03 1.16
F2 1.18 -0.20 -2.79
N3 2.18 -1.16 -0.91
F4 2.44 -1.95 -3.00
H5 0.01 -0.86 2.97
C6 0.05 -0.58 1.92
H7 3.14 -0.17 -2.46
H8 -3.26 1.60 -0.40
C9 1.20 -0.70 -0.24
H10 -3.89 1.67 1.25
C11 2.28 -0.82 -2.28
C12 -1.91 0.97 1.09
H13 0.43 -0.07 -0.69
H14 1.83 -1.66 1.59
H15 -2.72 2.87 0.70
C16 -3.01 1.82 0.64
C17 -1.00 0.26 1.46

Bonds of each atom but hydrogen, with their lengths:
C1: C6 1.34, C9 1.45, H14 1.08
F2: C11 1.36
N3: C9 1.27, C11 1.42
F4: C11 1.35
C6: C1 1.34, H5 1.09, C17 1.42
C9: C1 1.45, N3 1.27, H13 1.09
C11: F2 1.36, N3 1.42, F4 1.35, H7 1.09
C12: C16 1.46, C17 1.21
C16: H8 1.09, H10 1.08, C12 1.46, H15 1.09
C17: C6 1.42, C12 1.21

Double bonds: C1=C6, N3=C9
Triple bond: C12#C17

SMILES: CC#C/C=C\C=N\C(F)F

Atoms in the order of the SMILES: C16, C12, C17, C6, C1, C9, N3, C11, F4, F2

atom x y z
H1 -0.30 -0.69 -1.31
C2 1.24 -1.41 2.25
C3 0.17 1.42 -1.33
H4 1.97 0.13 0.35
H5 -2.67 1.05 -1.51
H6 -2.21 -0.10 -0.22
Cl7 1.68 -0.45 -2.54
H8 1.06 2.05 -1.23
H9 2.17 -0.84 2.32
H10 0.57 -1.11 3.05
N11 1.14 -0.37 0.06
C12 -2.40 0.94 -0.46
H13 1.46 -2.47 2.37
C14 0.55 -0.04 -1.19
S15 -0.98 1.98 -0.07
O16 -0.52 -1.77 0.68
H17 -0.24 1.59 -2.32
C18 0.53 -1.21 0.94
H19 -3.22 1.30 0.15

Bonds of each atom but hydrogen, with their lengths:
C2: H9 1.09, H10 1.09, H13 1.09, C18 1.50
C3: H8 1.09, C14 1.52, S15 1.80, H17 1.08
Cl7: C14 1.81
N11: H4 1.01, C14 1.42, C18 1.36
C12: H5 1.09, H6 1.08, S15 1.80, H19 1.08
C14: H1 1.08, C3 1.52, Cl7 1.81, N11 1.42
S15: C3 1.80, C12 1.80
O16: C18 1.22
C18: C2 1.50, N11 1.36, O16 1.22

Double bond: O16=C18

SMILES: CSC[C@@H](Cl)NC(C)=O

Atoms in the order of the SMILES: C12, S15, C3, C14, Cl7, N11, C18, C2, O16

atom x y z
O1 0.68 -2.42 -2.36
H2 -2.77 2.13 2.89
H3 -2.25 0.01 3.94
C4 0.05 -0.41 -0.85
H5 2.88 -0.86 -3.21
C6 -1.00 1.33 0.42
C7 2.43 -0.52 -2.28
O8 0.13 -0.24 -3.44
S9 0.73 -0.99 -2.37
H10 -0.49 1.49 -1.68
H11 -0.65 1.79 3.97
H12 0.44 -2.25 0.17
C13 -1.01 0.51 1.56
Si14 -1.71 1.14 3.17
C15 -0.48 -0.78 1.46
H16 2.89 -1.00 -1.42
H17 -0.49 -1.44 2.32
C18 -0.48 0.88 -0.79
C19 0.05 -1.25 0.26
H20 2.49 0.57 -2.20
H21 -1.43 2.32 0.46

Bonds of each atom but hydrogen, with their lengths:
O1: S9 1.43
C4: S9 1.76, C18 1.40, C19 1.39
C6: C13 1.40, C18 1.39, H21 1.08
C7: H5 1.09, S9 1.77, H16 1.09, H20 1.09
O8: S9 1.44
S9: O1 1.43, C4 1.76, C7 1.77, O8 1.44
C13: C6 1.40, Si14 1.87, C15 1.40
Si14: H2 1.48, H3 1.47, H11 1.48, C13 1.87
C15: C13 1.40, H17 1.08, C19 1.39
C18: C4 1.40, C6 1.39, H10 1.08
C19: C4 1.39, H12 1.08, C15 1.39

Double bonds: O1=S9, O8=S9
Aromatic bonds: C4:C18, C4:C19, C6:C13, C6:C18, C13:C15, C15:C19

SMILES: CS(=O)(=O)c1ccc([SiH3])cc1

Atoms in the order of the SMILES: C7, S9, O1, O8, C4, C18, C6, C13, Si14, C15, C19

atom x y z
C1 0.79 -0.81 -1.51
H2 -0.57 1.35 -0.56
H3 -1.31 -0.88 -1.60
H4 1.04 1.59 3.01
C5 -0.75 0.44 0.01
S6 0.27 2.04 2.01
H7 1.04 -1.73 -2.07
C8 0.16 0.44 1.22
H9 -1.78 0.49 0.38
O10 1.56 0.12 -1.48
O11 0.72 -0.54 1.64
C12 -0.55 -0.80 -0.83
H13 -0.62 -1.71 -0.22

Bonds of each atom but hydrogen, with their lengths:
C1: H7 1.11, O10 1.21, C12 1.50
C5: H2 1.09, C8 1.51, H9 1.10, C12 1.51
S6: H4 1.34, C8 1.79
C8: C5 1.51, S6 1.79, O11 1.20
O10: C1 1.21
O11: C8 1.20
C12: C1 1.50, H3 1.08, C5 1.51, H13 1.10

Double bonds: C1=O10, C8=O11

SMILES: O=CCCC(=O)S

Atoms in the order of the SMILES: O10, C1, C12, C5, C8, O11, S6

atom x y z
H1 -0.20 -0.04 3.26
H2 -0.15 2.87 -1.51
Si3 0.91 -2.42 -0.64
H4 0.88 -1.43 3.22
H5 -0.18 -1.85 -1.45
H6 2.01 -2.85 -1.53
C7 -0.14 0.53 0.77
N8 0.47 -0.56 1.36
H9 0.82 0.58 -1.11
H10 -2.11 -0.01 -1.04
C11 -1.74 1.56 -2.09
H12 1.54 0.21 3.03
H13 -1.17 1.11 -2.91
H14 -1.36 2.59 -0.26
H15 2.17 -1.76 1.33
C16 0.07 1.02 -0.46
C17 -0.78 2.11 -1.04
H18 -0.90 0.98 1.40
H19 -2.36 2.36 -2.50
O20 -2.64 0.62 -1.54
C21 1.57 -1.18 0.63
H22 2.24 -0.43 0.19
C23 0.69 -0.44 2.80
H24 0.39 -3.59 0.10

Bonds of each atom but hydrogen, with their lengths:
Si3: H5 1.47, H6 1.48, C21 1.89, H24 1.48
C7: N8 1.38, C16 1.34, H18 1.08
N8: C7 1.38, C21 1.46, C23 1.46
C11: H13 1.10, C17 1.53, H19 1.09, O20 1.41
C16: C7 1.34, H9 1.09, C17 1.50
C17: H2 1.09, C11 1.53, H14 1.08, C16 1.50
O20: H10 0.96, C11 1.41
C21: Si3 1.89, N8 1.46, H15 1.09, H22 1.10
C23: H1 1.08, H4 1.09, N8 1.46, H12 1.09

Double bond: C7=C16

SMILES: CN(/C=C/CCO)C[SiH3]

Atoms in the order of the SMILES: C23, N8, C7, C16, C17, C11, O20, C21, Si3

atom x y z
H1 1.52 -1.29 -2.31
N2 1.44 0.49 1.16
H3 -2.15 0.23 -0.82
H4 -0.12 -1.72 -1.79
C5 -2.29 0.34 0.26
H6 1.27 -2.13 -0.78
C7 0.76 -0.04 -0.74
H8 0.33 0.73 -1.38
C9 0.15 -0.02 0.69
C10 -1.04 0.89 0.92
H11 -3.15 0.99 0.42
H12 -2.55 -0.65 0.66
H13 -0.80 1.88 0.52
C14 0.86 -1.38 -1.45
C15 2.05 0.43 -0.06
H16 1.82 0.63 2.08
H17 -0.06 -1.03 1.06
O18 3.18 0.64 -0.43
H19 -1.20 1.01 1.99

Bonds of each atom but hydrogen, with their lengths:
N2: C9 1.46, C15 1.37, H16 1.01
C5: H3 1.09, C10 1.52, H11 1.09, H12 1.10
C7: H8 1.09, C9 1.55, C14 1.52, C15 1.53
C9: N2 1.46, C7 1.55, C10 1.52, H17 1.10
C10: C5 1.52, C9 1.52, H13 1.09, H19 1.09
C14: H1 1.09, H4 1.09, H6 1.09, C7 1.52
C15: N2 1.37, C7 1.53, O18 1.21
O18: C15 1.21

Double bond: C15=O18

SMILES: CC[C@@H]1NC(=O)[C@H]1C

Atoms in the order of the SMILES: C5, C10, C9, N2, C15, O18, C7, C14